Computed geometry and vibrations of N#C[C@@]12CCCS[C@H]1CCOC2, C9H13NOS (isolated molecules, Å, at the energy minimum)

25
N#C[C@@]12CCCS[C@H]1CCOC2 C9H13NOS
H -0.02 -2.49 -0.67
H 2.78 1.74 -1.67
H -0.33 2.08 0.42
N 1.65 -1.63 1.87
H -0.85 -1.94 -2.12
H -0.81 0.38 -1.29
C 1.80 1.52 -1.26
H 2.55 1.11 0.71
H -2.44 -2.86 -0.38
C 1.79 1.73 0.25
C 0.92 -0.94 1.31
C -0.03 -0.03 0.64
H -2.76 -1.16 -0.78
C -2.04 -1.85 -0.33
S 1.46 -0.20 -1.71
O -1.90 -1.55 1.05
H 0.44 1.63 1.93
C -0.71 -1.75 -1.06
C 0.42 1.43 0.86
C -0.12 -0.35 -0.86
H 2.04 2.77 0.46
H -1.40 -0.08 2.33
H -2.10 0.49 0.80
C -1.42 -0.24 1.25
H 1.07 2.16 -1.75

Frequencies (harmonic, cm-1): 104, 123, 128, 157, 222, 269, 293, 323, 342, 356, 372, 417, 453, 495, 551, 609, 660, 668, 699, 817, 840, 864, 889, 914, 929, 969, 1008, 1042, 1047, 1064, 1110, 1118, 1136, 1156, 1170, 1212, 1225, 1241, 1272, 1277, 1316, 1324, 1339, 1355, 1372, 1386, 1387, 1397, 1419, 1470, 1486, 1488, 1492, 1498, 1509, 2288, 2979, 2984, 3007, 3025, 3036, 3041, 3049, 3081, 3093, 3102, 3108, 3111, 3123
Zero-point energy: 5.754 eV
Entropy at 298.15 K (vibrations below 60 cm^-1 counted as 60): 419.6 J/(mol K)
Rotational constants (GHz): 1.268, 0.751, 0.646